## Calculated enthalpies of isomers (gas phase, 298.15 K)

### C14H13FS (±1.1 kJ/mol)

isomer,ΔH relative to the lowest isomer listed (kJ/mol)
C#CC/C=C\S[C@H](C=C)c1ccc(F)cc1,0
C#CC/C=C/S[C@H](C=C)c1ccc(F)cc1,1

### C5H11NO3S (±0.8 kJ/mol)

isomer,ΔH relative to the lowest isomer listed (kJ/mol)
C/N=C(/CO)CS(C)(=O)=O,10
C/N=C(\CO)CS(C)(=O)=O,0

### C7H15N (±1.5 kJ/mol)

isomer,ΔH relative to the lowest isomer listed (kJ/mol)
CC(C)C/C=C/CN,59
C[C@H]1CCCCNC1,30
C=CCC(C)(C)CN,58
CCC(=N)C(C)(C)C,14
C=CCNCC(C)C,89
C[C@H](N)CCC1CC1,87
C=CCCCCCN,77
CC[C@H]1CC[C@@H](N)C1,0
CC(C)(CN)C1CC1,87
C1CCCNCCC1,56
C=CC[C@H](CC)CN,73
C[C@H]1CCCNCC1,31

### C8H15NOSi (±2 kJ/mol)

isomer,ΔH relative to the lowest isomer listed (kJ/mol)
C[Si](C)(C)[C@H]1C=C(C(N)=O)C1,0
CC(=O)N[C@H]1C=CCC[C@H]1[SiH3],32

### C9H14OSi (±0.9 kJ/mol)

isomer,ΔH relative to the lowest isomer listed (kJ/mol)
CC(=O)C/C=C/C=C/C=C/[SiH3],0
CC(=O)C/C=C/C=C\C=C\[SiH3],6
CC(=O)C/C=C/C=C\C=C/[SiH3],14
CC(=O)C/C=C/C=C/C=C\[SiH3],6

### C6H11NO3S2 (±0.9 kJ/mol)

isomer,ΔH relative to the lowest isomer listed (kJ/mol)
CS(=O)(=O)[C@H]1C[C@H](/C=N/O)CS1,0
CS(=O)(=O)[C@H]1C[C@@H](/C=N/O)CS1,1
CS(=O)(=O)[C@H]1C[C@H](/C=N\O)CS1,3
CS(=O)(=O)[C@H]1C[C@@H](/C=N\O)CS1,3